Computed reaction energies (isolated molecules, 298.15 K, ±0.7 kcal/mol)

reaction,type,ΔH (kcal/mol),ΔG (kcal/mol)
CCc1ccnc(S)n1 + ClCl (chlorine) ⇌ Sc1nccc(CCCl)n1 + Cl (hydrogen chloride),chlorination of a saturated carbon,-28.6,-27.8
CCc1ccnc(S)n1 + O[N+](=O)[O-] (nitric acid) ⇌ CCc1nc(S)ncc1[N+](=O)[O-] + O (water),nitration of the aromatic ring with nitric acid,-25.1,-23.3